Electron affinities of radicals, computed (isolated molecules, 298.15 K, from a machine-learned potential, ±0.6 kcal/mol)

| radical | anion | electron affinity (kcal/mol) |
| --- | --- | --- |
| Cc1ncc(C[NH])cn1 | Cc1ncc(C[NH-])cn1 | 31.6 |
| CC(=O)Oc1cc2cccc([NH])c2[nH]1 | CC(=O)Oc1cc2cccc([NH-])c2[nH]1 | 40.1 |
| [S]CCCC1CC1 | [S-]CCCC1CC1 | 48.1 |
| CC(O)[CH]C(=O)O | CC(O)[CH-]C(=O)O | 49.0 |
| C=CC=C(CC=C)C(=O)c1ccc([NH])cc1 | C=CC=C(CC=C)C(=O)c1ccc([NH-])cc1 | 57.8 |
| [CH2]C(=O)Oc1cc2cccc(N)c2[nH]1 | [CH2-]C(=O)Oc1cc2cccc(N)c2[nH]1 | 60.5 |
| CC(=O)OC1=Cc2cccc(N)c2[N]1 | CC(=O)Oc1cc2cccc(N)c2[n-]1 | 61.6 |
| COP(=O)([CH]C(=O)OCN(C)C)OC | COP(=O)([CH-]C(=O)OCN(C)C)OC | 61.9 |
| CC(O)CC([O])=O | CC(O)CC(=O)[O-] | 89.3 |